**Calculated enthalpies of homolysis of CSc1ncccn1 (gas phase, 298.15 K, ±0.5 kcal/mol)**

bond	radicals formed	enthalpy of homolysis (kcal/mol)
C-S	[CH3] + [S]c1ncccn1	77.2
C-S	C[S] + [c]1ncccn1	86.5
C-H	[CH2]Sc1ncccn1 + [H]	94.9
C-H	CSc1n[c]ccn1 + [H]	106.5
C-H	CSc1nc[c]cn1 + [H]	115.1